Bond lengths and angles of C=C(C)CC(=O)N=[N+]=[N-] (calculated, gas phase, atoms numbered as in the SMILES, hydrogens last)

{"bond": "C1=C2", "length_angstrom": 1.333}
{"bond": "C2-C3", "length_angstrom": 1.498}
{"bond": "C2-C4", "length_angstrom": 1.500}
{"bond": "C4-C5", "length_angstrom": 1.508}
{"bond": "C5=O6", "length_angstrom": 1.203}
{"bond": "C5-N7", "length_angstrom": 1.429}
{"bond": "N7=N8", "length_angstrom": 1.250}
{"bond": "N8=N9", "length_angstrom": 1.123}

{"angle": "C1-C2-C3", "value_degrees": 122.7}
{"angle": "C1-C2-C4", "value_degrees": 120.8}
{"angle": "C3-C2-C4", "value_degrees": 116.5}
{"angle": "C2-C4-C5", "value_degrees": 113.6}
{"angle": "C4-C5-O6", "value_degrees": 126.3}
{"angle": "C4-C5-N7", "value_degrees": 110.4}
{"angle": "O6-C5-N7", "value_degrees": 123.4}
{"angle": "C5-N7-N8", "value_degrees": 111.7}
{"angle": "N7-N8-N9", "value_degrees": 175.4}